Acidities, computed (isolated molecules, 298.15 K, ±0.5 kcal/mol):

NNc1cnc[nH]1

ion formed: atom, deprotonation enthalpy (kcal/mol)
- NNc1cnc[n-]1: N, 344.5
- N[N-]c1cnc[nH]1: N, 362.6
- [NH-]Nc1cnc[nH]1: N, 373.3

NNc1cncc(O)c1

- NNc1cncc([O-])c1: O, 342.0
- N[N-]c1cncc(O)c1: N, 355.0
- [NH-]Nc1cncc(O)c1: N, 373.4

NNc1cnccc1Cc1cc2n[nH]cc2cc1NO

- NNc1cnccc1Cc1cc2n[n-]cc2cc1NO: N, 339.1
- NNc1cnccc1Cc1cc2n[nH]cc2cc1[N-]O: N, 341.4
- N[N-]c1cnccc1Cc1cc2n[nH]cc2cc1NO: N, 344.2
- NNc1cnccc1Cc1cc2n[nH]cc2cc1N[O-]: O, 345.9
- [NH-]Nc1cnccc1Cc1cc2n[nH]cc2cc1NO: N, 373.6

NNc1cnccn1

- N[N-]c1cnccn1: N, 349.9
- [NH-]Nc1cnccn1: N, 371.5